Relaxed molecules, calculated positions (Å). Atoms in the order of the SMILES, hydrogens last

N[C@H]1CC[C@H]1c1ccc(Cl)cc1

atom x y z
N1 2.199 0.046 -1.013
C2 1.960 -0.459 0.312
C3 1.960 0.566 1.457
C4 0.864 -0.268 2.154
C5 0.539 -0.950 0.806
C6 -0.594 -0.373 0.014
C7 -1.113 -1.109 -1.055
C8 -2.122 -0.608 -1.866
C9 -2.625 0.660 -1.609
Cl10 -3.885 1.300 -2.611
C11 -2.132 1.420 -0.559
C12 -1.121 0.899 0.244
H13 2.196 -0.698 -1.697
H14 1.475 0.701 -1.282
H15 2.682 -1.249 0.515
H16 2.898 0.734 1.979
H17 1.576 1.524 1.104
H18 0.057 0.266 2.650
H19 1.290 -0.983 2.856
H20 0.429 -2.034 0.840
H21 -0.724 -2.101 -1.251
H22 -2.519 -1.189 -2.685
H23 -2.537 2.402 -0.369
H24 -0.753 1.500 1.063

C=CC/C=C\S[C@H](O)C=C

atom x y z
C1 0.854 3.939 1.940
C2 0.974 2.779 1.298
C3 0.112 2.360 0.141
C4 -0.699 1.142 0.472
C5 -0.457 -0.094 0.029
S6 0.886 -0.506 -1.023
C7 0.342 -2.160 -1.586
O8 -0.853 -2.111 -2.319
C9 0.194 -3.110 -0.445
C10 -0.941 -3.732 -0.136
H11 0.111 4.668 1.643
H12 1.493 4.190 2.774
H13 1.720 2.061 1.620
H14 -0.552 3.185 -0.125
H15 0.741 2.151 -0.729
H16 -1.528 1.277 1.157
H17 -1.076 -0.930 0.325
H18 1.184 -2.472 -2.214
H19 -0.780 -1.385 -2.943
H20 1.092 -3.262 0.140
H21 -1.835 -3.580 -0.723
H22 -0.986 -4.408 0.704